Conformers, calculated (gas phase, atoms numbered as in the SMILES, hydrogens last, ±0.1 kcal/mol)

CC(C)[C@@](N)(O)C[S@](C)=O:

conformer: shape, relative energy (kcal/mol)
1: C1-C2-C4-N5 66°; C2-C4-N5-H18 179°; C2-C4-O6-H20 -172°; C2-C4-C7-S8 -162°; C4-C7-S8-C9 91°; hydrogen bond N5-H···O10 2.25 Å; hydrogen bond O6-H···O10 1.98 Å, 0.00
2: C1-C2-C4-N5 60°; C2-C4-N5-H18 174°; C2-C4-O6-H20 166°; C2-C4-C7-S8 176°; C4-C7-S8-C9 163°; hydrogen bond O6-H···O10 1.90 Å, 0.56
3: C1-C2-C4-N5 -51°; C2-C4-N5-H18 -179°; C2-C4-O6-H20 -172°; C2-C4-C7-S8 -162°; C4-C7-S8-C9 90°; hydrogen bond N5-H···O10 2.25 Å; hydrogen bond O6-H···O10 1.99 Å, 0.56
4: C1-C2-C4-N5 -58°; C2-C4-N5-H18 41°; C2-C4-O6-H20 -153°; C2-C4-C7-S8 52°; C4-C7-S8-C9 170°; hydrogen bond N5-H···O10 2.09 Å, 1.60
5: C1-C2-C4-N5 64°; C2-C4-N5-H18 69°; C2-C4-O6-H20 166°; C2-C4-C7-S8 178°; C4-C7-S8-C9 164°; hydrogen bond O6-H···O10 1.85 Å, 1.67

NC(=O)[C@@H]1CC[C@@H]2CCc3ccccc3CN[C@@H]21:

1: H19-N1-C2-O3 162°; N1-C2-C4-C5 -170°, 0.00
2: H19-N1-C2-O3 -4°; N1-C2-C4-C5 83°; hydrogen bond N1-H···N17 1.99 Å, 0.21
3: H19-N1-C2-O3 -3°; N1-C2-C4-C5 15°; hydrogen bond N17-H···O3 2.17 Å, 0.74
4: H19-N1-C2-O3 176°; N1-C2-C4-C5 138°; hydrogen bond N1-H···N17 1.96 Å, 0.94
5: H19-N1-C2-O3 -10°; N1-C2-C4-C5 174°, 1.21

NC(=O)[C@@H]1CC[C@@H]2CCc3ccccc3CN[C@H]21:

1: H19-N1-C2-O3 10°; N1-C2-C4-C5 -176°, 0.00
2: H19-N1-C2-O3 -179°; N1-C2-C4-C5 -19°; hydrogen bond N17-H···O3 2.22 Å, 0.14
3: H19-N1-C2-O3 166°; N1-C2-C4-C5 -179°, 0.37
4: H19-N1-C2-O3 -2°; N1-C2-C4-C5 -155°, 1.31

NC(=O)[C@@H]1CC[C@H]2CCc3ccccc3CN[C@H]21:

1: H19-N1-C2-O3 166°; N1-C2-C4-C5 177°; hydrogen bond N1-H···N17 2.14 Å, 0.00
2: H19-N1-C2-O3 166°; N1-C2-C4-C5 174°; hydrogen bond N1-H···N17 2.11 Å, 0.02
3: H19-N1-C2-O3 9°; N1-C2-C4-C5 177°; hydrogen bond N1-H···N17 2.25 Å, 2.38

O=S(=O)(c1nnc[nH]1)c1ccccc1OC(F)(F)F:

1: O1-S2-C4-N5 -51°; O1-S2-C9-C10 -3°; C13-C14-O15-C16 -66°; C14-O15-C16-F17 78°, 0.00
2: O1-S2-C4-N5 56°; O1-S2-C9-C10 7°; C13-C14-O15-C16 -39°; C14-O15-C16-F17 -46°, 0.32
3: O1-S2-C4-N5 174°; O1-S2-C9-C10 126°; C13-C14-O15-C16 8°; C14-O15-C16-F17 -65°, 0.34
4: O1-S2-C4-N5 56°; O1-S2-C9-C10 132°; C13-C14-O15-C16 33°; C14-O15-C16-F17 -75°, 2.25

CC(=O)Nc1cc(OC(C)=O)on1:

1: C1-C2-N4-C5 -179°; C2-N4-C5-C6 -1°; C6-C7-O8-C9 0°; C7-O8-C9-C10 180°, 0.00
2: C1-C2-N4-C5 178°; C2-N4-C5-C6 2°; C6-C7-O8-C9 100°; C7-O8-C9-C10 178°, 0.65
3: C1-C2-N4-C5 0°; C2-N4-C5-C6 -180°; C6-C7-O8-C9 -1°; C7-O8-C9-C10 180°, 2.10
4: C1-C2-N4-C5 0°; C2-N4-C5-C6 1°; C6-C7-O8-C9 -1°; C7-O8-C9-C10 180°, 2.73